Calculated positions (Å), molecules relaxed and distorted. Atoms in the order of the SMILES, hydrogens last

**C=C[C@@H](N/C=C/C=O)P(C)C**

Relaxed:
atom x y z
C1 1.527 1.907 -0.671
C2 1.283 1.072 0.338
C3 0.078 0.184 0.418
N4 0.427 -1.210 0.627
C5 0.960 -1.993 -0.344
C6 1.134 -1.678 -1.649
C7 1.674 -2.687 -2.534
O8 1.886 -2.538 -3.722
P9 -1.038 0.679 1.830
C10 -2.565 -0.178 1.283
C11 -1.442 2.387 1.305
H12 2.401 2.540 -0.679
H13 0.857 1.971 -1.519
H14 1.973 1.011 1.174
H15 -0.492 0.256 -0.514
H16 0.520 -1.521 1.579
H17 1.241 -2.984 -0.008
H18 0.907 -0.706 -2.059
H19 1.898 -3.657 -2.046
H20 -2.848 0.107 0.269
H21 -2.414 -1.256 1.322
H22 -3.378 0.075 1.964
H23 -1.744 2.429 0.257
H24 -0.584 3.038 1.453
H25 -2.261 2.752 1.923

2.035 eV higher:
atom x y z
C1 1.500 1.997 -0.650
C2 1.296 1.085 0.311
C3 0.022 0.170 0.403
N4 0.342 -1.202 0.638
C5 0.971 -2.006 -0.314
C6 1.094 -1.648 -1.687
C7 1.721 -2.769 -2.518
O8 1.848 -2.557 -3.825
P9 -0.930 0.723 1.812
C10 -2.570 -0.259 1.335
C11 -1.445 2.400 1.258
H12 2.478 2.441 -0.734
H13 0.828 1.876 -1.494
H14 1.978 0.966 1.191
H15 -0.400 0.252 -0.545
H16 0.525 -1.545 1.574
H17 1.257 -3.033 -0.076
H18 0.882 -0.723 -2.051
H19 1.855 -3.726 -2.054
H20 -2.845 0.028 0.213
H21 -2.454 -1.268 1.264
H22 -3.448 0.060 1.995
H23 -1.718 2.484 0.256
H24 -0.571 3.055 1.447
H25 -2.320 2.760 1.953

**O=C(O)CC[C@@H](O)c1ccco1**

2.707 eV higher:
atom x y z
O1 0.380 2.716 1.622
C2 -0.641 2.164 1.328
O3 -1.761 2.358 2.069
C4 -0.977 1.476 0.052
C5 0.201 1.371 -0.775
C6 1.288 0.248 -0.410
O7 1.774 0.358 0.883
C8 0.563 -1.246 -0.582
C9 0.414 -2.179 0.319
C10 -0.207 -3.192 -0.406
C11 -0.262 -2.803 -1.654
O12 0.218 -1.564 -1.843
H13 -1.502 2.964 2.947
H14 -1.287 0.374 0.530
H15 -1.801 1.817 -0.317
H16 0.752 2.229 -0.853
H17 -0.240 1.001 -1.804
H18 2.021 0.224 -1.142
H19 1.613 1.231 1.191
H20 0.584 -2.033 1.469
H21 -0.580 -4.168 -0.012
H22 -0.587 -3.245 -2.669

Relaxed:
atom x y z
O1 0.409 2.690 1.662
C2 -0.661 2.208 1.372
O3 -1.750 2.381 2.137
C4 -0.958 1.378 0.157
C5 0.210 1.283 -0.815
C6 1.228 0.197 -0.457
O7 1.725 0.320 0.859
C8 0.629 -1.165 -0.561
C9 0.370 -2.135 0.348
C10 -0.228 -3.215 -0.383
C11 -0.285 -2.810 -1.674
O12 0.235 -1.557 -1.805
H13 -1.473 2.911 2.895
H14 -1.266 0.388 0.502
H15 -1.833 1.821 -0.320
H16 0.725 2.243 -0.869
H17 -0.167 1.061 -1.813
H18 2.049 0.266 -1.180
H19 1.650 1.243 1.124
H20 0.596 -2.083 1.397
H21 -0.566 -4.161 0.001
H22 -0.642 -3.266 -2.578

**COC(Cl)(C[Si](C)(C)C)OC**

3.475 eV higher:
atom x y z
C1 -2.778 -0.216 -0.197
O2 -1.643 -1.027 -0.447
C3 -0.746 -1.192 0.581
Cl4 -1.639 -2.150 1.951
C5 -0.201 0.070 1.200
Si6 0.401 1.329 0.079
C7 0.963 2.815 0.842
C8 0.246 1.225 -1.665
C9 2.633 0.386 0.051
O10 0.293 -1.950 0.137
C11 -0.054 -3.141 -0.568
H12 -2.499 0.830 -0.075
H13 -3.311 -0.564 0.686
H14 -3.411 -0.316 -1.073
H15 0.386 -0.222 2.070
H16 -1.029 0.670 1.579
H17 1.324 2.772 1.871
H18 -0.028 3.271 0.856
H19 1.628 3.479 0.287
H20 0.897 1.860 -2.269
H21 -0.754 1.658 -1.690
H22 0.197 0.242 -2.133
H23 3.053 0.346 1.057
H24 2.621 -0.627 -0.348
H25 3.300 0.992 -0.564
H26 0.877 -3.686 -0.691
H27 -0.757 -3.732 0.016
H28 -0.483 -2.904 -1.538

Relaxed:
atom x y z
C1 -2.778 -0.216 -0.197
O2 -1.643 -1.027 -0.447
C3 -0.746 -1.192 0.581
Cl4 -1.639 -2.150 1.951
C5 -0.201 0.070 1.200
Si6 0.915 1.111 0.073
C7 0.963 2.815 0.842
C8 0.246 1.225 -1.665
C9 2.633 0.386 0.051
O10 0.293 -1.950 0.137
C11 -0.054 -3.141 -0.568
H12 -2.499 0.830 -0.075
H13 -3.311 -0.564 0.686
H14 -3.411 -0.316 -1.073
H15 0.386 -0.222 2.070
H16 -1.029 0.670 1.579
H17 1.324 2.772 1.871
H18 -0.028 3.271 0.856
H19 1.628 3.479 0.287
H20 0.897 1.860 -2.269
H21 -0.754 1.658 -1.690
H22 0.197 0.242 -2.133
H23 3.053 0.346 1.057
H24 2.621 -0.627 -0.348
H25 3.300 0.992 -0.564
H26 0.877 -3.686 -0.691
H27 -0.757 -3.732 0.016
H28 -0.483 -2.904 -1.538